Dissociation curves of OC[SiH3] and CO, H···O (calculated, gas phase, molecules kept rigid in the shapes that they have in contact, zero with the same shapes far apart, ±0.1 kcal/mol)

distance (Å),energy (kcal/mol)
1.47,-1.8
1.67,-6.0
1.87,-6.8
2.07,-6.4
2.27,-5.5
2.57,-4.2
2.87,-3.1
3.37,-1.9
3.87,-1.2
4.87,-0.5
5.87,-0.3
7.87,-0.1